Computed deprotonation enthalpy by substituent (isolated molecules, 298.15 K, ±0.02 eV):

substituent	molecule	product	deprotonation enthalpy (eV)
formyl	O=Cc1cc([N+](=O)[O-])n[nH]1	O=Cc1cc([N+](=O)[O-])n[n-]1	13.889
chloro	O=[N+]([O-])c1cc(Cl)[nH]n1	O=[N+]([O-])c1cc(Cl)[n-]n1	13.993
carboxy	O=C(O)c1cc([N+](=O)[O-])n[nH]1	O=C(O)c1cc([N+](=O)[O-])n[n-]1	14.036
acetoxy	CC(=O)Oc1cc([N+](=O)[O-])n[nH]1	CC(=O)Oc1cc([N+](=O)[O-])n[n-]1	14.062
acetamido	CC(=O)Nc1cc([N+](=O)[O-])n[nH]1	CC(=O)Nc1cc([N+](=O)[O-])n[n-]1	14.172
hydroxy	O=[N+]([O-])c1cc(O)[nH]n1	O=[N+]([O-])c1cc(O)[n-]n1	14.181
methoxy	COc1cc([N+](=O)[O-])n[nH]1	COc1cc([N+](=O)[O-])n[n-]1	14.320
aminomethyl	NCc1cc([N+](=O)[O-])n[nH]1	NCc1cc([N+](=O)[O-])n[n-]1	14.386
H	O=[N+]([O-])c1cc[nH]n1	O=[N+]([O-])c1cc[n-]n1	14.401
cyclopropyl	O=[N+]([O-])c1cc(C2CC2)[nH]n1	O=[N+]([O-])c1cc(C2CC2)[n-]n1	14.417
isopropyl	CC(C)c1cc([N+](=O)[O-])n[nH]1	CC(C)c1cc([N+](=O)[O-])n[n-]1	14.418
ethyl	CCc1cc([N+](=O)[O-])n[nH]1	CCc1cc([N+](=O)[O-])n[n-]1	14.434

substituent	molecule	product	deprotonation enthalpy (eV)
formyl	CC(=O)Nc1c[nH]c2cc(C=O)ccc12	CC(=O)Nc1c[n-]c2cc(C=O)ccc12	14.359
trifluoromethyl	CC(=O)Nc1c[nH]c2cc(C(F)(F)F)ccc12	CC(=O)Nc1c[n-]c2cc(C(F)(F)F)ccc12	14.423
carboxy	CC(=O)Nc1c[nH]c2cc(C(=O)O)ccc12	CC(=O)Nc1c[n-]c2cc(C(=O)O)ccc12	14.453
ethynyl	C#Cc1ccc2c(NC(C)=O)c[nH]c2c1	C#Cc1ccc2c(NC(C)=O)c[n-]c2c1	14.575
methylthio	CSc1ccc2c(NC(C)=O)c[nH]c2c1	CSc1ccc2c(NC(C)=O)c[n-]c2c1	14.604
fluoro	CC(=O)Nc1c[nH]c2cc(F)ccc12	CC(=O)Nc1c[n-]c2cc(F)ccc12	14.644
hydroxy	CC(=O)Nc1c[nH]c2cc(O)ccc12	CC(=O)Nc1c[n-]c2cc(O)ccc12	14.774
tert-butyl	CC(=O)Nc1c[nH]c2cc(C(C)(C)C)ccc12	CC(=O)Nc1c[n-]c2cc(C(C)(C)C)ccc12	14.790
isopropyl	CC(=O)Nc1c[nH]c2cc(C(C)C)ccc12	CC(=O)Nc1c[n-]c2cc(C(C)C)ccc12	14.792
methoxy	COc1ccc2c(NC(C)=O)c[nH]c2c1	COc1ccc2c(NC(C)=O)c[n-]c2c1	14.803
ethyl	CCc1ccc2c(NC(C)=O)c[nH]c2c1	CCc1ccc2c(NC(C)=O)c[n-]c2c1	14.805
dimethylamino	CC(=O)Nc1c[nH]c2cc(N(C)C)ccc12	CC(=O)Nc1c[n-]c2cc(N(C)C)ccc12	14.814